# Reaction enthalpies from bond strengths (calculated, isolated molecules, 298.15 K, bond dissociation enthalpies in kJ/mol, from a machine-learned potential, ±2 kJ/mol)

NC(N)C(=O)NCCF + hydrogen, [H][H] → NC(N)C=O + NCCF
Broken: C-N in NC(N)C(=O)NCCF 422.6, H-H in hydrogen, [H][H] 435.4
Formed: C-H in NC(N)C=O 374.5, N-H in NCCF 422.4
ΔH = 858.0 - 796.9 = 61.1 kJ/mol

NC(O)C(=O)NCBr + methane, C → bromomethane, CBr + CNC(=O)C(N)O
Broken: Br-C in NC(O)C(=O)NCBr 267.3, C-H in methane, C 438.0
Formed: Br-C in bromomethane, CBr 293.5, C-H in CNC(=O)C(N)O 391.9
ΔH = 705.3 - 685.4 = 19.9 kJ/mol